# Enthalpies of homolysis, calculated (gas phase, 298.15 K, some bonds left out, ±0.03 eV)

## CS(=O)(=O)C1CCCCC1c1ccccc1

bond: radicals formed | enthalpy of homolysis (eV)
- C-S: methyl radical ([CH3]) + O=[S](=O)C1CCCCC1c1ccccc1 | 3.061
- C-S: C[S](=O)=O + [CH]1CCCCC1c1ccccc1 | 3.152
- C-H: CS(=O)(=O)C1CCCC[C]1c1ccccc1 + hydrogen atom ([H]) | 3.826
- C-H: CS(=O)(=O)[C]1CCCCC1c1ccccc1 + hydrogen atom ([H]) | 4.284
- C-H: CS(=O)(=O)C1CCC[CH]C1c1ccccc1 + hydrogen atom ([H]) | 4.291
- C-H: CS(=O)(=O)C1C[CH]CCC1c1ccccc1 + hydrogen atom ([H]) | 4.305
- C-H: CS(=O)(=O)C1CC[CH]CC1c1ccccc1 + hydrogen atom ([H]) | 4.314
- C-H: CS(=O)(=O)C1[CH]CCCC1c1ccccc1 + hydrogen atom ([H]) | 4.355
- C-C: CS(=O)(=O)C1[CH]CCCC1 + phenyl radical ([c]1ccccc1) | 4.470
- C-H: [CH2]S(=O)(=O)C1CCCCC1c1ccccc1 + hydrogen atom ([H]) | 4.502
- C-H: CS(=O)(=O)C1CCCCC1c1[c]cccc1 + hydrogen atom ([H]) | 4.847
- C-H: CS(=O)(=O)C1CCCCC1c1c[c]ccc1 + hydrogen atom ([H]) | 4.882
- C-H: CS(=O)(=O)C1CCCCC1c1cc[c]cc1 + hydrogen atom ([H]) | 4.900

## OCc1ccc2ccc(-c3ccccc3)cc2n1

- C-H: O[CH]c1ccc2ccc(-c3ccccc3)cc2n1 + hydrogen atom ([H]) | 3.421
- C-O: hydroxyl radical ([OH]) + [CH2]c1ccc2ccc(-c3ccccc3)cc2n1 | 3.686
- C-C: [CH2]O + [c]1ccc2ccc(-c3ccccc3)cc2n1 | 4.230
- O-H: [O]Cc1ccc2ccc(-c3ccccc3)cc2n1 + hydrogen atom ([H]) | 4.652
- C-H: OCc1c[c]c2ccc(-c3ccccc3)cc2n1 + hydrogen atom ([H]) | 4.883
- C-H: OCc1ccc2ccc(-c3c[c]ccc3)cc2n1 + hydrogen atom ([H]) | 4.886
- C-H: OCc1ccc2ccc(-c3[c]cccc3)cc2n1 + hydrogen atom ([H]) | 4.888
- C-H: OCc1ccc2c[c]c(-c3ccccc3)cc2n1 + hydrogen atom ([H]) | 4.893
- C-H: OCc1ccc2[c]cc(-c3ccccc3)cc2n1 + hydrogen atom ([H]) | 4.898
- C-H: OCc1ccc2ccc(-c3cc[c]cc3)cc2n1 + hydrogen atom ([H]) | 4.901
- C-H: OCc1[c]cc2ccc(-c3ccccc3)cc2n1 + hydrogen atom ([H]) | 4.921
- C-H: OCc1ccc2ccc(-c3ccccc3)[c]c2n1 + hydrogen atom ([H]) | 4.978
- C-C: OCc1ccc2cc[c]cc2n1 + phenyl radical ([c]1ccccc1) | 5.134

## CC(CCC(F)(F)F)Cc1ccccc1

- C-C: C[CH]CCC(F)(F)F + benzyl radical ([CH2]c1ccccc1) | 3.303
- C-H: CC([CH]c1ccccc1)CCC(F)(F)F + hydrogen atom ([H]) | 3.818
- C-C: methyl radical ([CH3]) + FC(F)(F)CC[CH]Cc1ccccc1 | 3.860
- C-C: C[CH]Cc1ccccc1 + [CH2]CC(F)(F)F | 3.870
- C-C: [CH2]C(C)Cc1ccccc1 + [CH2]C(F)(F)F | 4.033
- C-H: C[C](CCC(F)(F)F)Cc1ccccc1 + hydrogen atom ([H]) | 4.184
- C-H: CC([CH]CC(F)(F)F)Cc1ccccc1 + hydrogen atom ([H]) | 4.289
- C-H: CC(C[CH]C(F)(F)F)Cc1ccccc1 + hydrogen atom ([H]) | 4.397
- C-C: [CH2]CC(C)Cc1ccccc1 + F[C](F)F | 4.399
- C-H: [CH2]C(CCC(F)(F)F)Cc1ccccc1 + hydrogen atom ([H]) | 4.410
- C-C: [CH2]C(C)CCC(F)(F)F + phenyl radical ([c]1ccccc1) | 4.479
- C-H: CC(CCC(F)(F)F)Cc1[c]cccc1 + hydrogen atom ([H]) | 4.872
- C-H: CC(CCC(F)(F)F)Cc1c[c]ccc1 + hydrogen atom ([H]) | 4.880
- C-H: CC(CCC(F)(F)F)Cc1cc[c]cc1 + hydrogen atom ([H]) | 4.900
- C-F: CC(CC[C](F)F)Cc1ccccc1 + fluorine atom ([F]) | 5.550

## O=C(c1nnn(CO)n1)C1CCNCN1

- C-C: O=[C]c1nnn(CO)n1 + [CH]1CCNCN1 | 3.532
- C-O: [CH2]n1nnc(C(=O)C2CCNCN2)n1 + hydroxyl radical ([OH]) | 3.943
- C-H: O=C(c1nnn([CH]O)n1)C1CCNCN1 + hydrogen atom ([H]) | 3.986
- C-H: O=C(c1nnn(CO)n1)C1C[CH]NCN1 + hydrogen atom ([H]) | 4.022
- C-H: O=C(c1nnn(CO)n1)C1CCN[CH]N1 + hydrogen atom ([H]) | 4.058
- N-H: O=C(c1nnn(CO)n1)C1CC[N]CN1 + hydrogen atom ([H]) | 4.195
- C-N: O=C(C1=N[N]N=N1)C1CCNCN1 + [CH2]O | 4.219
- N-H: O=C(c1nnn(CO)n1)C1CCNC[N]1 + hydrogen atom ([H]) | 4.296
- C-H: O=C(c1nnn(CO)n1)C1[CH]CNCN1 + hydrogen atom ([H]) | 4.384
- C-C: O=[C]C1CCNCN1 + OCn1n[c]nn1 | 4.563
- O-H: [O]Cn1nnc(C(=O)C2CCNCN2)n1 + hydrogen atom ([H]) | 4.671

## CC(=O)NC1CC1NC(C)=O

- C-C: methyl radical ([CH3]) + CC(=O)NC1CC1N[C]=O | 3.819
- C-N: acetyl radical (C[C]=O) + CC(=O)NC1CC1[NH] | 3.977
- C-H: [CH2]C(=O)NC1CC1NC(C)=O + hydrogen atom ([H]) | 4.264
- C-H: CC(=O)N[C]1CC1NC(C)=O + hydrogen atom ([H]) | 4.378
- N-H: CC(=O)[N]C1CC1NC(C)=O + hydrogen atom ([H]) | 4.432
- C-N: CC([NH])=O + CC(=O)NC1[CH]C1 | 4.614
- C-H: CC(=O)NC1[CH]C1NC(C)=O + hydrogen atom ([H]) | 4.813

## CS(=O)(=O)c1ccc(C=O)nc1

- C-S: methyl radical ([CH3]) + O=Cc1ccc([S](=O)=O)cn1 | 3.141
- C-S: C[S](=O)=O + O=Cc1cc[c]cn1 | 3.511
- C-C: CS(=O)(=O)c1cc[c]nc1 + formyl radical ([CH]=O) | 4.046
- C-H: CS(=O)(=O)c1ccc([C]=O)nc1 + hydrogen atom ([H]) | 4.070
- C-H: [CH2]S(=O)(=O)c1ccc(C=O)nc1 + hydrogen atom ([H]) | 4.527
- C-H: CS(=O)(=O)c1[c]nc(C=O)cc1 + hydrogen atom ([H]) | 4.731
- C-H: CS(=O)(=O)c1[c]cc(C=O)nc1 + hydrogen atom ([H]) | 4.941
- C-H: CS(=O)(=O)c1c[c]c(C=O)nc1 + hydrogen atom ([H]) | 5.017

## Fc1ccc(F)c(NCC(Cc2nnco2)C(F)(F)F)c1

- C-N: [NH]c1cc(F)ccc1F + [CH2]C(Cc1nnco1)C(F)(F)F | 3.268
- C-C: Fc1ccc(F)c(NC[CH]C(F)(F)F)c1 + [CH2]c1nnco1 | 3.579
- C-C: [CH2]Nc1cc(F)ccc1F + FC(F)(F)[CH]Cc1nnco1 | 3.623
- C-H: Fc1ccc(F)c(N[CH]C(Cc2nnco2)C(F)(F)F)c1 + hydrogen atom ([H]) | 3.914
- C-H: Fc1ccc(F)c(NCC([CH]c2nnco2)C(F)(F)F)c1 + hydrogen atom ([H]) | 3.953
- N-H: Fc1ccc(F)c([N]CC(Cc2nnco2)C(F)(F)F)c1 + hydrogen atom ([H]) | 3.997
- C-C: Fc1ccc(F)c(NC[CH]Cc2nnco2)c1 + F[C](F)F | 4.309
- C-H: Fc1ccc(F)c(NC[C](Cc2nnco2)C(F)(F)F)c1 + hydrogen atom ([H]) | 4.395
- C-N: Fc1[c]cc(F)cc1 + [NH]CC(Cc1nnco1)C(F)(F)F | 4.531
- C-H: Fc1c[c]c(F)c(NCC(Cc2nnco2)C(F)(F)F)c1 + hydrogen atom ([H]) | 4.996
- C-H: Fc1[c]c(NCC(Cc2nnco2)C(F)(F)F)c(F)cc1 + hydrogen atom ([H]) | 5.030
- C-H: Fc1[c]cc(F)c(NCC(Cc2nnco2)C(F)(F)F)c1 + hydrogen atom ([H]) | 5.052
- C-C: [CH2]C(CNc1cc(F)ccc1F)C(F)(F)F + [c]1nnco1 | 5.067
- C-H: Fc1ccc(F)c(NCC(Cc2nn[c]o2)C(F)(F)F)c1 + hydrogen atom ([H]) | 5.267
- C-F: Fc1cc[c]c(NCC(Cc2nnco2)C(F)(F)F)c1 + fluorine atom ([F]) | 5.475
- C-F: fluorine atom ([F]) + Fc1cc[c]cc1NCC(Cc1nnco1)C(F)(F)F | 5.480
- C-F: F[C](F)C(CNc1cc(F)ccc1F)Cc1nnco1 + fluorine atom ([F]) | 5.513

## CC(C)(C)c1cc(S(C)(=O)=O)[nH]n1

- C-S: CC(C)(C)c1cc([S](=O)=O)[nH]n1 + methyl radical ([CH3]) | 3.168
- C-C: methyl radical ([CH3]) + C[C](C)c1cc(S(C)(=O)=O)[nH]n1 | 3.372
- C-S: CC(C)(C)c1c[c][nH]n1 + C[S](=O)=O | 3.792
- C-H: [CH2]C(C)(C)c1cc(S(C)(=O)=O)[nH]n1 + hydrogen atom ([H]) | 4.452
- C-H: [CH2]S(=O)(=O)c1cc(C(C)(C)C)n[nH]1 + hydrogen atom ([H]) | 4.512
- N-H: CC(C)(C)C1=N[N]C(S(C)(=O)=O)=C1 + hydrogen atom ([H]) | 4.633
- C-C: tert-butyl radical (C[C](C)C) + CS(=O)(=O)c1c[c]n[nH]1 | 4.641
- C-H: CC(C)(C)c1[c]c(S(C)(=O)=O)[nH]n1 + hydrogen atom ([H]) | 5.250